Geometry of CO/C(=N/O)n1ncc(C#N)c1C(=O)Nc1cnnnc1C(=O)O, C11H8N8O5 (calculated, gas phase, Å, at the energy minimum)

Rotational constants (GHz): 0.351, 0.202, 0.145

32
CO/C(=N/O)n1ncc(C#N)c1C(=O)Nc1cnnnc1C(=O)O C11H8N8O5
N 0.1856 1.1839 1.8429
C -0.9026 0.2835 1.7882
N 1.7331 -2.2972 -3.4868
O 0.5336 -1.4048 1.8279
N 0.5792 -2.6158 -4.0535
N 0.2003 2.0959 2.8449
H -2.4786 -1.8328 -3.5735
C -1.8954 -0.7414 -2.1907
C -3.2255 0.0857 1.8010
C -0.5332 -1.2308 -2.5774
C 1.7915 -1.4491 -2.4635
N -0.5321 -2.0849 -3.6003
H 0.4437 -2.3577 1.9042
O 2.8153 0.0531 -0.2960
H 2.7714 -1.2447 -2.0674
O -2.0591 0.9204 1.7682
H -4.0600 0.7744 1.8424
N 0.6008 0.0238 -0.8697
C 1.3335 1.1991 1.1090
O -2.8825 -1.2362 -2.9146
H 1.6304 3.4958 3.4161
H -3.2002 -0.5510 2.6821
O -2.0778 0.0386 -1.2835
C 0.6414 -0.8519 -1.9283
C 1.6688 0.3594 -0.0668
N 4.4390 3.0264 0.9052
N -0.8066 -0.9886 1.7598
C 3.4027 2.6237 1.2277
H -0.3350 0.3492 -0.6458
H -3.2689 -0.5198 0.9003
C 2.1241 2.1863 1.6635
C 1.3634 2.7075 2.7346